Calculated conformers of CN(/C=C/P(C)C)CC1CCC1 (isolated molecules, atoms numbered as in the SMILES, hydrogens last, machine-learned potential, ±0.004 eV)

{"conformer": "1", "shape": "C1-N2-C3-C4 -7°; C3-C4-P5-C6 128°; C1-N2-C8-C9 -67°; N2-C8-C9-C10 -172°", "energy_above_the_lowest_ev": 0.000}
{"conformer": "2", "shape": "C1-N2-C3-C4 162°; C3-C4-P5-C6 134°; C1-N2-C8-C9 -79°; N2-C8-C9-C10 75°", "energy_above_the_lowest_ev": 0.040}
{"conformer": "3", "shape": "C1-N2-C3-C4 2°; C3-C4-P5-C6 -131°; C1-N2-C8-C9 -86°; N2-C8-C9-C10 -54°", "energy_above_the_lowest_ev": 0.046}
{"conformer": "4", "shape": "C1-N2-C3-C4 -166°; C3-C4-P5-C6 127°; C1-N2-C8-C9 -109°; N2-C8-C9-C10 56°", "energy_above_the_lowest_ev": 0.059}
{"conformer": "5", "shape": "C1-N2-C3-C4 9°; C3-C4-P5-C6 132°; C1-N2-C8-C9 -130°; N2-C8-C9-C10 172°", "energy_above_the_lowest_ev": 0.085}